Computed reaction enthalpies from bond strengths (gas phase, 298.15 K, bond dissociation enthalpies in kJ/mol, ±2 kJ/mol)

CC(=O)C(N)C(=O)NCCO + Cl -> CC(=O)C(N)C(=O)NCCCl + O: ΔH -20 kJ/mol
  broken: C-O in CC(=O)C(N)C(=O)NCCO 405, Cl-H in Cl 431
  formed: C-Cl in CC(=O)C(N)C(=O)NCCCl 360, O-H in O 496

CC(=O)C(N)C(=O)NCS + S -> NC(S)C(=O)NCS + CC=O: ΔH 49 kJ/mol
  broken: C-C in CC(=O)C(N)C(=O)NCS 301, S-H in S 380
  formed: C-S in NC(S)C(=O)NCS 259, C-H in CC=O 373